Enthalpies of isomers (computed, gas phase, 298.15 K)

C14H20O (±3 kJ/mol):

isomer,ΔH relative to the lowest isomer listed (kJ/mol)
CC(C)(C)CC(=O)CCc1ccccc1,0
Cc1ccc([C@H]2CC[C@H](CO)CC2)cc1,2
CC[C@@]1(CCO)CCc2ccccc2C1,10
OC[C@@H]1CCCC[C@H]1Cc1ccccc1,12
CC(C)(C)[C@@H](C=O)CCc1ccccc1,35
COc1cccc(/C=C/CC(C)(C)C)c1,90
CC(C)(C)[C@@H]1C=CCC[C@H]1c1ccco1,110
CC(C)(C)c1cccc(OCC2CC2)c1,131

C10H17F3OS (±1 kJ/mol):

isomer,ΔH relative to the lowest isomer listed (kJ/mol)
CS[C@@H]1CCC[C@@H](CC(F)(F)F)CCO1,0
CS[C@@H]1CCC[C@H](CC(F)(F)F)CCO1,3

C9H15Cl (±1.9 kJ/mol):

isomer,ΔH relative to the lowest isomer listed (kJ/mol)
ClC[C@@H]1C[C@H]2CCC[C@@H]1C2,0
CC(C)(C)/C=C(\Cl)C1CC1,151

C12H23N3O3 (±1.2 kJ/mol):

isomer,ΔH relative to the lowest isomer listed (kJ/mol)
CN[C@H]1CC[C@@H](N(C(=O)O)[C@@H](C)NC(C)=O)CC1,0
CN[C@H]1CC[C@H](N(C(=O)O)[C@@H](C)NC(C)=O)CC1,21

C9H11NO (±0.9 kJ/mol):

isomer,ΔH relative to the lowest isomer listed (kJ/mol)
C[C@@H]1N[C@H]1Oc1ccccc1,0
C[C@@H]1N[C@@H]1Oc1ccccc1,3

C8H11ClN2O3 (±3 kJ/mol):

isomer,ΔH relative to the lowest isomer listed (kJ/mol)
CC(C)(CC(=O)O)Oc1cc(Cl)n[nH]1,0
C#C[C@@]1(NN)CC[C@@H](C(=O)O)[C@H](Cl)O1,207

C13H12N6O3 (±4 kJ/mol):

isomer,ΔH relative to the lowest isomer listed (kJ/mol)
O=C(Nc1cc(OCCO)nc2[nH]nnc12)c1ccncc1,0
NC(=O)c1cncc2c(O)c(CCCc3nnno3)cnc12,16
COC(=O)c1ncc(NC(=O)[C@@H]2CCc3[nH]ncc32)n1C#N,47
O=C(Oc1cnnn1CO)c1cccc(Cc2ncn[nH]2)c1,56
CNc1c(N(C)c2cnnc3c(O)noc23)ccnc1C=O,238
COc1nnoc1C(=O)c1nncn1CCc1cccnc1,243
CC(=O)Nc1nc(NO)ncc1C#Cc1cccn1/C=N\O,327
CC(=O)c1nnc(NOC#Cc2ccnnn2)cc1CCO,618

C8H16BN7O4S2 (±1.3 kJ/mol):

isomer,ΔH relative to the lowest isomer listed (kJ/mol)
CS[C@@]1(N[C@H](B(O)OC(=O)O)n2ncnn2)CN[C@@]1(S)CN,0
CS[C@@]1(N[C@H](B(O)OC(=O)O)n2ncnn2)CN[C@]1(S)CN,2
CS[C@@]1(N[C@@H](B(O)OC(=O)O)n2ncnn2)CN[C@]1(S)CN,11
CS[C@@]1(N[C@@H](B(O)OC(=O)O)n2ncnn2)CN[C@@]1(S)CN,12